## Calculated electron affinities of radicals (gas phase, 298.15 K, machine-learned potential, ±2 kJ/mol)

radical,anion,electron affinity (kJ/mol)
[O]B(O)CC1CCSC1,[O-]B(O)CC1CCSC1,310.9
[O]B(O)Cc1ccsc1,[O-]B(O)Cc1ccsc1,314.4